Calculated tautomers (isolated molecules, 298.15 K, from a machine-learned potential, ±0.016 eV)

tautomer A: tautomer B | ΔH (A to B) (eV) | ΔG (A to B) (eV)
- O=CC(S)=Cc1ccc([N+](=O)[O-])cc1: O=C=C(S)Cc1ccc([N+](=O)[O-])cc1 | 0.380 | 0.344
- O=CC(=S)Cc1ccc([N+](=O)[O-])cc1: O=C=C(S)Cc1ccc([N+](=O)[O-])cc1 | 0.061 | 0.044
- OC#CCC(F)F: O=C=CCC(F)F | -1.314 | -1.280
- OC#CCC1CC1: O=C=CCC1CC1 | -1.303 | -1.274
- OC#CCC1CO1: O=C=CCC1CO1 | -1.314 | -1.261
- O=C=CCC=C(O)O: O=C=CCCC(=O)O | -1.148 | -1.117
- O=C(O)CCC#CO: O=C=CCCC(=O)O | -1.318 | -1.247
- OC#CCC=C(O)O: O=C=CCCC(=O)O | -2.373 | -2.340
- OC#CCCCO: O=C=CCCCO | -1.278 | -1.225